Calculated vibrations of C[C@@H]1CC[C@@H]1NC(=O)[C@@H]1CCCCCCO1, C13H23NO2 (gas phase, harmonic)

Frequencies (harmonic, cm-1): 23, 31, 51, 62, 79, 96, 150, 163, 209, 222, 228, 267, 283, 296, 318, 345, 361, 381, 426, 456, 505, 532, 538, 567, 643, 660, 727, 750, 779, 817, 839, 875, 882, 892, 901, 906, 939, 951, 962, 972, 990, 1008, 1034, 1048, 1069, 1087, 1119, 1128, 1145, 1154, 1165, 1169, 1191, 1195, 1234, 1244, 1250, 1259, 1265, 1267, 1279, 1283, 1296, 1299, 1317, 1331, 1368, 1373, 1380, 1389, 1391, 1396, 1406, 1407, 1414, 1426, 1478, 1481, 1484, 1491, 1495, 1496, 1501, 1504, 1506, 1513, 1551, 1735, 3010, 3017, 3019, 3026, 3030, 3031, 3032, 3041, 3051, 3059, 3065, 3066, 3067, 3069, 3079, 3080, 3098, 3101, 3107, 3114, 3119, 3131, 3624
Zero-point energy: 921.9 kJ/mol
Entropy at 298.15 K (vibrations below 60 cm^-1 counted as 60): 539.7 J/(mol K)
Rotational constants (GHz): 1.033, 0.276, 0.251